**Reaction thermochemistry, calculated (isolated molecules, 298.15 K, ±0.7 kcal/mol)**

reaction: type | ΔH (kcal/mol)
COC(=O)COC(=O)NCS + chlorine, ClCl -> COC(=O)C(Cl)OC(=O)NCS + hydrogen chloride, Cl: chlorination of a saturated carbon | -24.9
COC(=O)COC(=O)NCS + methane, C -> CCOC(=O)NCS + methyl formate, COC=O: exchange of groups with methane | 6.0
COC(=O)COC(=O)NCS + methane, C -> COC(=O)NCS + methyl acetate, COC(C)=O: exchange of groups with methane | 1.9
COC(=O)COC(=O)NCS + water, O -> methanol, CO + O=C(O)COC(=O)NCS: hydrolysis of the C(=O)-O bond | 5.2
COC(=O)COC(=O)NCS + water, O -> COC(=O)CO + O=C(O)NCS: hydrolysis of the C(=O)-O bond | 1.1
COC(=O)COC(=O)NCS + chlorine, ClCl -> COC(=O)COC(=O)NC(S)Cl + hydrogen chloride, Cl: chlorination of a saturated carbon | -25.8
COC(=O)COC(=O)NCS + water, O -> COC(=O)COC(=O)O + NCS: hydrolysis of the C(=O)-N bond | 8.5